Computed heats of reaction (gas phase, 298.15 K, machine-learned potential, ±0.6 kcal/mol):

reaction	reaction enthalpy (kcal/mol)	Gibbs energy of reaction (kcal/mol)
Cc1ccc(CCl)cc1 + Br = Cc1ccc(CBr)cc1 + Cl	-2.8	-2.7
Cc1ccc(C(Cl)Br)cc1 + Cl = Cc1ccc(CBr)cc1 + ClCl	25.3	24.5
Cc1ccc(CBr)cc1Cl + Cl = Cc1ccc(CBr)cc1 + ClCl	30.0	28.7
Cc1ccc(CN)cc1 + Br = Cc1ccc(CBr)cc1 + N	-5.7	-6.2
Cc1ccc(CBr)c(Cl)c1 + Cl = Cc1ccc(CBr)cc1 + ClCl	29.5	28.7
Cc1ccc(CBr)c([N+](=O)[O-])c1 + O = Cc1ccc(CBr)cc1 + O[N+](=O)[O-]	27.2	25.4
ClCc1ccc(CBr)cc1 + Cl = Cc1ccc(CBr)cc1 + ClCl	27.0	25.9
CBr + Cc1ccc(C)cc1 = Cc1ccc(CBr)cc1 + C	-3.8	-2.4